## Bonds broken and formed (calculated, isolated molecules, 298.15 K, bond dissociation enthalpies in kcal/mol, machine-learned potential, ±0.5 kcal/mol)

CCC=CCC1CC1 + hydrogen peroxide, OO → CCC=CC(O)C1CC1 + water, O: ΔH -64.6 kcal/mol
  broken: C-H in CCC=CCC1CC1 83.7, O-O in hydrogen peroxide, OO 50.1
  formed: C-O in CCC=CC(O)C1CC1 79.8, H-O in water, O 118.6